# Calculated reaction thermochemistry (gas phase, 298.15 K, ±0.6 kcal/mol)

reaction: type, ΔH (kcal/mol)
CCCC(=O)Cl + C -> CC + CCC(=O)Cl: exchange of groups with methane, 2.6
CCCC(=O)Cl + ClCl -> CCC(Cl)C(=O)Cl + Cl: chlorination of a saturated carbon, -25.4
CCCC(=O)Cl + O -> CCCC(=O)O + Cl: hydrolysis of the acyl chloride, -9.0
CCCC(=O)Cl + ClCl -> O=C(Cl)CCCCl + Cl: chlorination of a saturated carbon, -28.8
CC(C)CCBr + C -> CC + CCCCBr: exchange of groups with methane, 4.2
CC(C)CCBr + ClCl -> CC(C)C(Cl)CBr + Cl: chlorination of a saturated carbon, -30.6
CC(C)CCBr + Cl -> CC(C)CCCl + Br: exchange of bromine for chlorine, 2.2
CC(C)CCBr -> C=CC(C)C + Br: loss of hydrogen bromide, 17.1
NS(=O)(=O)c1ccon1 + ClCl -> NS(=O)(=O)c1nocc1Cl + Cl: chlorination of the aromatic ring, -22.2
NS(=O)(=O)c1ccon1 + O[N+](=O)[O-] -> NS(=O)(=O)c1cc([N+](=O)[O-])on1 + O: nitration of the aromatic ring with nitric acid, -18.3
NS(=O)(=O)c1ccon1 + O[N+](=O)[O-] -> NS(=O)(=O)c1nocc1[N+](=O)[O-] + O: nitration of the aromatic ring with nitric acid, -18.5
NS(=O)(=O)c1ccon1 + ClCl -> NS(=O)(=O)c1cc(Cl)on1 + Cl: chlorination of the aromatic ring, -25.2
C#CC1NCCCN1 + ClCl -> C#CC1NCC(Cl)CN1 + Cl: chlorination of a saturated carbon, -31.8
C#CC1NCCCN1 + C -> C#C + CC1NCCCN1: exchange of groups with methane, 2.3
C#CC1NCCCN1 + [H][H] -> C=CC1NCCCN1: hydrogenation of the C#C bond to C=C, -43.2
C#CC1NCCCN1 + ClCl -> C#CC1NCCC(Cl)N1 + Cl: chlorination of a saturated carbon, -36.0
CCOC1CCCS1 + C -> CC + COC1CCCS1: exchange of groups with methane, 5.8
CCOC1CCCS1 + OO -> CCOC1CCCS1=O + O: oxidation of the sulfur atom with hydrogen peroxide, -48.6
CCOC1CCCS1 + ClCl -> CCOC1(Cl)CCCS1 + Cl: chlorination of a saturated carbon, -30.6
CCOC1CCCS1 + ClCl -> CCOC1SCCC1Cl + Cl: chlorination of a saturated carbon, -29.8
CS(=O)N1CC1 + ClCl -> CS(=O)N1CC1Cl + Cl: chlorination of a saturated carbon, -28.4
CS(=O)N1CC1 + ClCl -> O=S(CCl)N1CC1 + Cl: chlorination of a saturated carbon, -23.4
O=C(O)C1OC1CO + ClCl -> O=C(O)C1OC1(Cl)CO + Cl: chlorination of a saturated carbon, -29.5
O=C(O)C1OC1CO -> O=CC1OC1C(=O)O + [H][H]: loss of hydrogen from the alcohol, 20.8
O=C(O)C1OC1CO + CO -> COC(=O)C1OC1CO + O: esterification with methanol, -5.4
O=C(O)C1OC1CO + ClCl -> O=C(O)C1(Cl)OC1CO + Cl: chlorination of a saturated carbon, -26.1
Nc1cnccc1C=O + O -> Nc1cnccc1C(O)O: hydration of the carbonyl group, -2.6
Nc1cnccc1C=O + C -> C=O + Cc1ccncc1N: exchange of groups with methane, 14.2
Nc1cnccc1C=O + CO -> COC(O)c1ccncc1N: addition of methanol to the carbonyl group, -7.6
Nc1cnccc1C=O + [H][H] -> Nc1cnccc1CO: hydrogenation of the C=O bond, -13.5
C#CC1CCN(CN)C1 + ClCl -> C#CC1(Cl)CCN(CN)C1 + Cl: chlorination of a saturated carbon, -27.3
C#CC1CCN(CN)C1 + [H][H] -> C=CC1CCN(CN)C1: hydrogenation of the C#C bond to C=C, -40.5
C#CC1CCN(CN)C1 + ClCl -> C#CC1CN(CN)CC1Cl + Cl: chlorination of a saturated carbon, -29.3
C#CC1CCN(CN)C1 + C -> C#C + CC1CCN(CN)C1: exchange of groups with methane, 6.7
CP(C)c1ccnnc1 + ClCl -> CP(C)c1cnnc(Cl)c1 + Cl: chlorination of the aromatic ring, -29.4
CP(C)c1ccnnc1 + O[N+](=O)[O-] -> CP(C)c1cnnc([N+](=O)[O-])c1 + O: nitration of the aromatic ring with nitric acid, -26.0
CP(C)c1ccnnc1 + O[N+](=O)[O-] -> CP(C)c1ccnnc1[N+](=O)[O-] + O: nitration of the aromatic ring with nitric acid, -25.2
CP(C)c1ccnnc1 + ClCl -> CP(C)c1ccnnc1Cl + Cl: chlorination of the aromatic ring, -30.0
CC(N)C1CCC1 + ClCl -> CC(N)C1(Cl)CCC1 + Cl: chlorination of a saturated carbon, -33.7
CC(N)C1CCC1 + ClCl -> NC(CCl)C1CCC1 + Cl: chlorination of a saturated carbon, -29.4
CC(N)C1CCC1 + [H][H] -> CCCCC(C)N: opening of the four-membered ring with hydrogen, -33.0
CC(N)C1CCC1 + [H][H] -> CCC(C)C(C)N: opening of the four-membered ring with hydrogen, -33.1
NC(=O)NC(N)=S + O -> NC(=O)O + NC(N)=S: hydrolysis of the C(=O)-N bond, 2.5
NC(=O)NC(N)=S + O -> N + NC(=S)NC(=O)O: hydrolysis of the C(=O)-N bond, 0.9